Deprotonation enthalpies (calculated, gas phase, 298.15 K, machine-learned potential, ±0.5 kcal/mol)

CC(C)C1CCCCC1CO

| ion formed | atom | deprotonation enthalpy (kcal/mol) |
| --- | --- | --- |
| CC(C)C1CCCCC1C[O-] | O | 372.2 |

CC(C)C1CCCCC1S

| ion formed | atom | deprotonation enthalpy (kcal/mol) |
| --- | --- | --- |
| CC(C)C1CCCCC1[S-] | S | 350.0 |